Length of the C-C bond by substituent, computed (gas phase)

{"substituent": "chloro", "molecule": "O=C(CCl)OCCl", "length_of_the_c_c_bond_angstrom": 1.507}
{"substituent": "amino", "molecule": "NCC(=O)OCCl", "length_of_the_c_c_bond_angstrom": 1.514}
{"substituent": "dimethoxyphosphoryloxy", "molecule": "COP(=O)(OC)OCC(=O)OCCl", "length_of_the_c_c_bond_angstrom": 1.511}
{"substituent": "phosphono", "molecule": "O=C(CP(=O)(O)O)OCCl", "length_of_the_c_c_bond_angstrom": 1.501}
{"substituent": "azido", "molecule": "[N-]=[N+]=NCC(=O)OCCl", "length_of_the_c_c_bond_angstrom": 1.514}
{"substituent": "ethynyl", "molecule": "C#CCC(=O)OCCl", "length_of_the_c_c_bond_angstrom": 1.512}
{"substituent": "acetoxy", "molecule": "CC(=O)OCC(=O)OCCl", "length_of_the_c_c_bond_angstrom": 1.512}
{"substituent": "methoxy", "molecule": "COCC(=O)OCCl", "length_of_the_c_c_bond_angstrom": 1.518}
{"substituent": "nitro", "molecule": "O=C(C[N+](=O)[O-])OCCl", "length_of_the_c_c_bond_angstrom": 1.510}
{"substituent": "methylsulfonyl", "molecule": "CS(=O)(=O)CC(=O)OCCl", "length_of_the_c_c_bond_angstrom": 1.503}
{"substituent": "4-pyridyl", "molecule": "O=C(Cc1ccncc1)OCCl", "length_of_the_c_c_bond_angstrom": 1.506}
{"substituent": "dimethylamino", "molecule": "CN(C)CC(=O)OCCl", "length_of_the_c_c_bond_angstrom": 1.518}
{"substituent": "formyl", "molecule": "O=CCC(=O)OCCl", "length_of_the_c_c_bond_angstrom": 1.502}
{"substituent": "hydroperoxy", "molecule": "O=C(COO)OCCl", "length_of_the_c_c_bond_angstrom": 1.512}
{"substituent": "cyclopropyl", "molecule": "O=C(CC1CC1)OCCl", "length_of_the_c_c_bond_angstrom": 1.505}
{"substituent": "vinyl", "molecule": "C=CCC(=O)OCCl", "length_of_the_c_c_bond_angstrom": 1.505}
{"substituent": "phenyl", "molecule": "O=C(Cc1ccccc1)OCCl", "length_of_the_c_c_bond_angstrom": 1.505}
{"substituent": "dimethylphosphoryl", "molecule": "CP(C)(=O)CC(=O)OCCl", "length_of_the_c_c_bond_angstrom": 1.492}
{"substituent": "methyl", "molecule": "CCC(=O)OCCl", "length_of_the_c_c_bond_angstrom": 1.498}
{"substituent": "cyano", "molecule": "N#CCC(=O)OCCl", "length_of_the_c_c_bond_angstrom": 1.514}
{"substituent": "methoxycarbonyl", "molecule": "COC(=O)CC(=O)OCCl", "length_of_the_c_c_bond_angstrom": 1.506}
{"substituent": "bromo", "molecule": "O=C(CBr)OCCl", "length_of_the_c_c_bond_angstrom": 1.501}
{"substituent": "fluoro", "molecule": "O=C(CF)OCCl", "length_of_the_c_c_bond_angstrom": 1.510}
{"substituent": "hydroxy", "molecule": "O=C(CO)OCCl", "length_of_the_c_c_bond_angstrom": 1.504}
{"substituent": "hydroxymethyl", "molecule": "O=C(CCO)OCCl", "length_of_the_c_c_bond_angstrom": 1.500}
{"substituent": "isopropyl", "molecule": "CC(C)CC(=O)OCCl", "length_of_the_c_c_bond_angstrom": 1.502}
{"substituent": "acetyl", "molecule": "CC(=O)CC(=O)OCCl", "length_of_the_c_c_bond_angstrom": 1.499}
{"substituent": "carboxy", "molecule": "O=C(O)CC(=O)OCCl", "length_of_the_c_c_bond_angstrom": 1.503}
{"substituent": "trifluoromethoxy", "molecule": "O=C(COC(F)(F)F)OCCl", "length_of_the_c_c_bond_angstrom": 1.514}
{"substituent": "methylthio", "molecule": "CSCC(=O)OCCl", "length_of_the_c_c_bond_angstrom": 1.498}
{"substituent": "mercapto", "molecule": "O=C(CS)OCCl", "length_of_the_c_c_bond_angstrom": 1.505}
{"substituent": "acetamido", "molecule": "CC(=O)NCC(=O)OCCl", "length_of_the_c_c_bond_angstrom": 1.501}
{"substituent": "tert-butyl", "molecule": "CC(C)(C)CC(=O)OCCl", "length_of_the_c_c_bond_angstrom": 1.499}
{"substituent": "H", "molecule": "CC(=O)OCCl", "length_of_the_c_c_bond_angstrom": 1.496}
{"substituent": "aminomethyl", "molecule": "NCCC(=O)OCCl", "length_of_the_c_c_bond_angstrom": 1.500}
{"substituent": "carbamoyl", "molecule": "NC(=O)CC(=O)OCCl", "length_of_the_c_c_bond_angstrom": 1.502}
{"substituent": "ethyl", "molecule": "CCCC(=O)OCCl", "length_of_the_c_c_bond_angstrom": 1.502}
{"substituent": "benzyl", "molecule": "O=C(CCc1ccccc1)OCCl", "length_of_the_c_c_bond_angstrom": 1.503}
{"substituent": "trifluoromethyl", "molecule": "O=C(CC(F)(F)F)OCCl", "length_of_the_c_c_bond_angstrom": 1.509}
{"substituent": "dimethoxyphosphoryl", "molecule": "COP(=O)(CC(=O)OCCl)OC", "length_of_the_c_c_bond_angstrom": 1.500}